Reaction enthalpies from bond strengths (calculated, gas phase, 298.15 K, bond dissociation enthalpies in kJ/mol, machine-learned potential, ±2 kJ/mol)

CC(C)(CBr)C(=O)O + [H][H] -> CBr + CC(C)C(=O)O; broken C-C in CC(C)(CBr)C(=O)O 331.5, H-H in [H][H] 435.4; formed C-H in CBr 420.9, C-H in CC(C)C(=O)O 375.8; ΔH 766.9 - 796.7 = -29.8 kJ/mol

CC(C)(CBr)C(F)(F)F + OO -> OCBr + CC(C)(O)C(F)(F)F; broken C-C in CC(C)(CBr)C(F)(F)F 365.0, O-O in OO 209.5; formed C-O in OCBr 397.4, C-O in CC(C)(O)C(F)(F)F 400.8; ΔH 574.5 - 798.2 = -223.7 kJ/mol